Relaxed molecules, calculated positions (Å). Atoms in no particular order

{"atoms": ["N", "H", "C", "H", "H", "C", "N", "C", "H", "C", "H", "H", "C", "C", "H", "C", "H", "C", "C", "N", "S", "H", "H", "H"],
 "positions": [[0.431, 1.545, 1.447], [3.488, 0.908, 0.127], [-2.665, -2.879, -0.662], [0.516, 0.159, -0.474], [0.125, 2.22, 2.128], [2.502, 0.684, 0.501], [-2.404, -3.169, -1.938], [-1.063, -1.118, -0.56], [-0.019, -0.846, -2.431], [2.219, 3.104, 1.02], [-2.305, -1.705, 1.102], [-1.243, -2.665, -3.561], [-1.458, -2.432, -2.527], [1.738, 1.688, 0.955], [1.609, 3.748, 0.387], [-0.769, -1.411, -1.893], [-3.428, -3.482, -0.186], [-2.037, -1.881, 0.075], [-0.57, 0.659, 1.132], [-0.303, -0.113, 0.048], [-1.967, 0.681, 2.024], [2.144, 3.482, 2.042], [2.198, -0.35, 0.537], [3.257, 3.173, 0.708]]}

Bonds of each atom but hydrogen, with their lengths:
N1: H5 1.006, C14 1.404, C19 1.373
C3: N7 1.334, H17 1.083, C18 1.391
C6: H2 1.078, C14 1.341, H23 1.078
N7: C3 1.334, C13 1.336
C8: C16 1.396, C18 1.391, N20 1.399
C10: C14 1.497, H15 1.090, H22 1.092, H24 1.086
C13: N7 1.336, H12 1.082, C16 1.385
C14: N1 1.404, C6 1.341, C10 1.497
C16: C8 1.396, H9 1.082, C13 1.385
C18: C3 1.391, C8 1.391, H11 1.076
C19: N1 1.373, N20 1.357, S21 1.658
N20: H4 1.009, C8 1.399, C19 1.357
S21: C19 1.658

Double bonds: C6=C14, C19=S21
Aromatic bonds: C3:N7, C3:C18, N7:C13, C8:C16, C8:C18, C13:C16

SMILES: C=C(C)NC(=S)Nc1ccncc1

Atoms in the order of the SMILES: C6, C14, C10, N1, C19, S21, N20, C8, C18, C3, N7, C13, C16

{"atoms": ["F", "F", "H", "H", "C", "C", "Cl", "H", "H", "C", "C", "H", "F", "H", "H", "H", "H", "C", "H", "C", "H", "C", "C", "C", "C", "H", "C"],
 "positions": [[-1.481, 2.508, -2.349], [0.074, 4.0, -2.406], [-0.302, -4.535, -0.192], [0.309, 0.87, -1.505], [0.556, 1.921, -1.373], [-0.461, -2.591, 0.711], [2.312, 2.07, -1.624], [1.55, -2.919, 0.047], [-0.935, 2.374, 0.063], [-0.159, 2.689, -2.47], [0.837, -2.189, 0.407], [2.245, -0.572, 0.313], [0.189, 2.271, -3.684], [-1.679, 0.43, 1.682], [1.829, 1.624, 1.117], [-0.713, -4.564, 1.519], [-1.934, -4.112, 0.334], [-1.356, -1.624, 1.169], [-2.372, -1.912, 1.411], [-0.965, -0.301, 1.321], [0.466, 3.442, 0.127], [0.337, 0.101, 1.019], [1.232, -0.863, 0.559], [-0.877, -4.029, 0.582], [0.742, 1.546, 1.132], [0.402, 1.956, 2.083], [0.154, 2.405, 0.009]]}

Bonds of each atom but hydrogen, with their lengths:
F1: C10 1.340
F2: C10 1.333
C5: H4 1.088, Cl7 1.780, C10 1.518, C27 1.518
C6: C11 1.392, C18 1.395, C24 1.503
Cl7: C5 1.780
C10: F1 1.340, F2 1.333, C5 1.518, F13 1.330
C11: C6 1.392, H8 1.082, C23 1.392
F13: C10 1.330
C18: C6 1.395, H19 1.083, C20 1.388
C20: H14 1.084, C18 1.388, C22 1.396
C22: C20 1.396, C23 1.394, C25 1.505
C23: C11 1.392, H12 1.082, C22 1.394
C24: H3 1.089, C6 1.503, H16 1.091, H17 1.089
C25: H15 1.090, C22 1.505, H26 1.090, C27 1.531
C27: C5 1.518, H9 1.091, H21 1.089, C25 1.531

Aromatic bonds: C6:C11, C6:C18, C11:C23, C18:C20, C20:C22, C22:C23

C5 [C@H]: H4, Cl7, C10 anticlockwise seen from C27

SMILES: Cc1ccc(CC[C@H](Cl)C(F)(F)F)cc1

Atoms in the order of the SMILES: C24, C6, C11, C23, C22, C25, C27, C5, Cl7, C10, F2, F1, F13, C20, C18